Computed conformers (isolated molecules, atoms numbered as in the SMILES, hydrogens last, ±0.4 kJ/mol):

C=C[C@@H](COC)OC=N:

conformer: shape, relative energy (kJ/mol)
1: C1-C2-C3-C4 -122°; C2-C3-C4-O5 -62°; C3-C4-O5-C6 -178°; C2-C3-O7-C8 153°; C3-O7-C8-N9 2°, 0.0
2: C1-C2-C3-C4 -112°; C2-C3-C4-O5 -167°; C3-C4-O5-C6 -176°; C2-C3-O7-C8 90°; C3-O7-C8-N9 -2°, 1.4
3: C1-C2-C3-C4 114°; C2-C3-C4-O5 176°; C3-C4-O5-C6 76°; C2-C3-O7-C8 134°; C3-O7-C8-N9 -2°, 2.1
4: C1-C2-C3-C4 117°; C2-C3-C4-O5 -66°; C3-C4-O5-C6 -179°; C2-C3-O7-C8 153°; C3-O7-C8-N9 2°, 3.0
5: C1-C2-C3-C4 17°; C2-C3-C4-O5 -75°; C3-C4-O5-C6 -83°; C2-C3-O7-C8 152°; C3-O7-C8-N9 0°, 5.2

CC[C@@H](CN)c1ccc(CO)cn1:

1: C1-C2-C3-C4 176°; C2-C3-C4-N5 -175°; C3-C4-N5-H22 -68°; C2-C3-C6-C7 122°; C8-C9-C10-O11 54°, 0.0
2: C1-C2-C3-C4 176°; C2-C3-C4-N5 -178°; C3-C4-N5-H22 -61°; C2-C3-C6-C7 121°; C8-C9-C10-O11 -107°, 3.0
3: C1-C2-C3-C4 56°; C2-C3-C4-N5 46°; C3-C4-N5-H22 -180°; C2-C3-C6-C7 94°; C8-C9-C10-O11 -56°; hydrogen bond N5-H···N13 2.27 Å, 3.5
4: C1-C2-C3-C4 177°; C2-C3-C4-N5 -62°; C3-C4-N5-H22 62°; C2-C3-C6-C7 126°; C8-C9-C10-O11 -50°, 4.3
5: C1-C2-C3-C4 58°; C2-C3-C4-N5 52°; C3-C4-N5-H22 -70°; C2-C3-C6-C7 120°; C8-C9-C10-O11 53°, 4.8

CCC[P@@](C)CC(C)(C)[C@H]1CCC[C@H](C(C)(C)C)N1:

1: C1-C2-C3-P4 178°; C2-C3-P4-C5 178°; C3-P4-C6-C7 158°; P4-C6-C7-C8 61°; C6-C7-C10-C11 175°, 0.0
2: C1-C2-C3-P4 178°; C2-C3-P4-C5 75°; C3-P4-C6-C7 166°; P4-C6-C7-C8 -171°; C6-C7-C10-C11 -169°, 6.7
3: C1-C2-C3-P4 177°; C2-C3-P4-C5 71°; C3-P4-C6-C7 162°; P4-C6-C7-C8 58°; C6-C7-C10-C11 -65°; C7 on C10 equatorial; C15 on C14 axial, 10.1
4: C1-C2-C3-P4 -62°; C2-C3-P4-C5 98°; C3-P4-C6-C7 161°; P4-C6-C7-C8 177°; C6-C7-C10-C11 175°; C7 on C10 equatorial; C15 on C14 axial, 10.5

OB(O)COCOCF:

1: H10-O1-B2-O3 -180°; O1-B2-O3-H11 0°; O1-B2-C4-O5 1°; B2-C4-O5-C6 -178°; C4-O5-C6-O7 -68°; hydrogen bond O1-H···O5 2.17 Å, 0.0
2: H10-O1-B2-O3 179°; O1-B2-O3-H11 -179°; O1-B2-C4-O5 179°; B2-C4-O5-C6 179°; C4-O5-C6-O7 65°; hydrogen bond O3-H···O5 2.17 Å, 13.1
3: H10-O1-B2-O3 -180°; O1-B2-O3-H11 179°; O1-B2-C4-O5 -1°; B2-C4-O5-C6 176°; C4-O5-C6-O7 71°; hydrogen bond O1-H···O5 2.16 Å, 20.7
4: H10-O1-B2-O3 -2°; O1-B2-O3-H11 -2°; O1-B2-C4-O5 -7°; B2-C4-O5-C6 -75°; C4-O5-C6-O7 163°, 37.3